## Calculated interaction energies (gas phase, molecules kept rigid in the shapes that they have in contact, zero with the same shapes far apart, machine-learned potential, ±0.004 eV)

### N#CC1CC1 and CSC (dimethyl sulfide), C···S

| distance (Å) | interaction energy (eV) |
| --- | --- |
| 3.33 | -0.154 |
| 3.53 | -0.223 |
| 3.73 | -0.239 |
| 3.93 | -0.229 |
| 4.13 | -0.207 |
| 4.43 | -0.167 |
| 4.73 | -0.131 |
| 5.23 | -0.085 |
| 5.73 | -0.056 |
| 6.73 | -0.026 |
| 7.73 | -0.014 |
| 9.73 | -0.006 |

### C#CCOC=C and N (ammonia), H···N

| distance (Å) | interaction energy (eV) |
| --- | --- |
| 1.88 | -0.071 |
| 2.08 | -0.145 |
| 2.28 | -0.161 |
| 2.48 | -0.153 |
| 2.68 | -0.134 |
| 2.98 | -0.104 |
| 3.28 | -0.078 |
| 3.78 | -0.049 |
| 4.28 | -0.031 |
| 5.28 | -0.014 |
| 6.28 | -0.006 |
| 8.28 | -0.002 |

### NC[SiH2]CC=O and CO (methanol), O···H

| distance (Å) | interaction energy (eV) |
| --- | --- |
| 1.55 | -0.087 |
| 1.75 | -0.234 |
| 1.95 | -0.266 |
| 2.15 | -0.249 |
| 2.35 | -0.216 |
| 2.65 | -0.164 |
| 2.95 | -0.121 |
| 3.45 | -0.072 |
| 3.95 | -0.044 |
| 4.95 | -0.019 |
| 5.95 | -0.009 |
| 7.95 | -0.003 |

### CCCN=C=S and c1cc[nH]c1 (pyrrole), S···H

| distance (Å) | interaction energy (eV) |
| --- | --- |
| 2.27 | -0.236 |
| 2.47 | -0.348 |
| 2.67 | -0.375 |
| 2.87 | -0.359 |
| 3.07 | -0.326 |
| 3.37 | -0.267 |
| 3.67 | -0.213 |
| 4.17 | -0.142 |
| 4.67 | -0.095 |
| 5.67 | -0.043 |
| 6.67 | -0.022 |
| 8.67 | -0.007 |